Computed isomers (gas phase, 298.15 K)

C10H12F3N5O3S (±1.3 kJ/mol):

isomer: enthalpy above the lowest of these (kJ/mol)
- N#C[C@@H]1c2nnoc2CCC[C@@H]1NCS(=O)(=O)NC(F)(F)F: 1.6
- N#C[C@@H]1c2nnoc2CCC[C@H]1NCS(=O)(=O)NC(F)(F)F: 0.0

C11H21NO (±1 kJ/mol):

- CC[C@@H]1CC[C@@H](C=O)[C@@H](N(C)C)C1: 15.1
- CC[C@@H]1CC[C@H](C=O)[C@H](N(C)C)C1: 8.7
- CC[C@@H]1CC[C@H](C=O)[C@@H](N(C)C)C1: 8.2
- CC[C@@H]1CC[C@@H](C=O)[C@H](N(C)C)C1: 0.0

C7H12O2S2 (±0.9 kJ/mol):

- CS/C=C/[C@@H]1C[C@H]1S(C)(=O)=O: 4.1
- CS/C=C\[C@@H]1C[C@@H]1S(C)(=O)=O: 3.0
- CS/C=C\[C@@H]1C[C@H]1S(C)(=O)=O: 0.5
- CS/C=C/[C@@H]1C[C@@H]1S(C)(=O)=O: 0.0

C9H15ClO2 (±2 kJ/mol):

- C=C[C@@H](CCl)OC/C=C/COC: 229.6
- O=C(CC1CCC1)C[C@@H](O)CCl: 77.4
- CC(=O)O[C@@H](Cl)CCC1CCC1: 36.3
- O=C(O)CCC[C@@H](Cl)C1CCC1: 0.0

C9H9FO2 (±2 kJ/mol):

- O=C[C@@H](/C=C/CF)c1ccco1: 232.3
- O/C(=C\Oc1ccccc1)CF: 165.5
- O=CCOCc1ccc(F)cc1: 156.5
- O=C(CCO)c1cccc(F)c1: 73.7
- O=C(O)C[C@@H](F)c1ccccc1: 0.0

C6H8O3S (±0.8 kJ/mol):

- CC(=O)O[C@@H](C=O)/C=C/S: 1.0
- CC(=O)O[C@@H](C=O)/C=C\S: 0.0

C7H10N8O2S (±3 kJ/mol):

- NCn1ncc(/N=C(/n2ccnc2)S(N)(=O)=O)n1: 40.6
- Cc1ncnc(S(=O)(=O)N[C@@H](C)c2nnn[nH]2)n1: 0.0

C9H7N3O (±2 kJ/mol):

- c1ccc(Oc2nccnn2)cc1: 193.7
- O/N=C/c1ccc2cnccc2n1: 187.8
- CC(=O)c1cnc2cnncc2c1: 147.6
- NC(=O)c1cnnc2ccccc12: 80.3
- NC(=O)c1ccnc2ccncc12: 0.0